Calculated isomers (isolated molecules, 298.15 K)

C15H19NO2S2 (±1.3 kJ/mol):

isomer: enthalpy above the lowest of these (kJ/mol)
- C#C[C@]1(Sc2ccccc2CC)OSC[C@@H]1COCN: 3.4
- C#C[C@]1(Sc2ccccc2CC)OSC[C@H]1COCN: 0.0

C19H32N4S (±1.4 kJ/mol):

- C[C@H](c1cc([C@H](N)N(C)C)ccc1N)[C@H]1CCN[C@H]2CCCS[C@H]12: 31.1
- C[C@H](c1cc([C@H](N)N(C)C)ccc1N)[C@@H]1CCN[C@H]2CCCS[C@H]12: 41.8
- C[C@H](c1cc([C@H](N)N(C)C)ccc1N)[C@H]1CCN[C@H]2CCCS[C@@H]12: 8.8
- C[C@H](c1cc([C@@H](N)N(C)C)ccc1N)[C@H]1CCN[C@H]2CCCS[C@H]12: 0.0

C18H22N2O3S (±1.4 kJ/mol):

- CS[C@]1(C)C[C@H]2[C@H](C(=O)Oc3cccc4[nH]ncc34)[C@H](C)C[C@H]2O1: 0.0
- CS[C@]1(C)C[C@H]2[C@@H](C(=O)Oc3cccc4[nH]ncc34)[C@H](C)C[C@@H]2O1: 57.9
- CS[C@]1(C)C[C@H]2[C@H](C(=O)Oc3cccc4[nH]ncc34)[C@H](C)C[C@@H]2O1: 61.6
- CS[C@]1(C)C[C@H]2[C@@H](C(=O)Oc3cccc4[nH]ncc34)[C@@H](C)C[C@@H]2O1: 67.1

C5H7FO2 (±0.8 kJ/mol):

- CC(=O)/C=C\[C@H](O)F: 2.8
- CC(=O)/C=C/[C@H](O)F: 0.0

C8H16O4 (±2 kJ/mol):

- CC(=O)OC[C@H](O)[C@H](O)C(C)C: 0.0
- COCOC(=O)[C@H](O)C(C)(C)C: 46.3
- COCC[C@H](C)OC(=O)CCO: 53.2

C14H18O (±3 kJ/mol):

- COc1ccc([C@H]2C[C@@H]2C2CCC2)cc1: 152.9
- Cc1ccc([C@H]2C[C@H]2/C=C/CCO)cc1: 85.1
- CCCC(=O)/C=C/CCc1ccccc1: 0.0
- OCC/C=C(\Cc1ccccc1)C1CC1: 103.0

C10H9N (±2 kJ/mol):

- C=Cc1ccc(CC#N)cc1: 113.6
- Nc1ccc2ccccc2c1: 0.0
- C#Cc1cnccc1C1CC1: 295.1
- N#Cc1ccc(C2CC2)cc1: 136.6

C9H15NO (±0.9 kJ/mol):

- CC(=O)C/N=C\C=C/C(C)C: 21.3
- CC(=O)C/N=C/C=C\C(C)C: 7.9
- CC(=O)C/N=C\C=C\C(C)C: 12.7
- CC(=O)C/N=C/C=C/C(C)C: 0.0